Relaxed molecules: calculated positions (Å); atoms in the order of the SMILES, hydrogens last

Positions:
C1 -2.469 0.748 -1.484
O2 -2.307 -0.058 -0.322
C3 -1.016 -0.196 0.154
C4 -0.365 1.116 0.576
C5 -1.223 1.897 1.526
C6 -1.020 3.333 1.698
O7 -2.129 2.838 0.942
O8 -1.076 -0.992 1.282
C9 -1.693 -2.263 1.084
O10 -0.290 -0.818 -0.903
C11 1.078 -0.938 -0.817
C12 1.803 -0.572 -1.948
C13 3.183 -0.727 -1.965
C14 3.846 -1.235 -0.853
C15 3.114 -1.599 0.272
C16 1.730 -1.460 0.298
H17 -2.279 1.796 -1.259
H18 -1.821 0.403 -2.288
H19 -3.507 0.631 -1.779
H20 -0.155 1.720 -0.308
H21 0.587 0.878 1.051
H22 -1.646 1.336 2.350
H23 -0.258 3.830 1.110
H24 -1.281 3.805 2.636
H25 -1.602 -2.783 2.032
H26 -2.740 -2.149 0.820
H27 -1.177 -2.821 0.304
H28 1.270 -0.179 -2.801
H29 3.740 -0.443 -2.847
H30 4.919 -1.353 -0.866
H31 3.620 -2.002 1.138
H32 1.162 -1.746 1.169

Bonds of each atom but hydrogen, with their lengths:
C1: O2 1.423, H17 1.089, H18 1.089, H19 1.085
O2: C1 1.423, C3 1.383
C3: O2 1.383, C4 1.524, O8 1.382, O10 1.425
C4: C3 1.524, C5 1.500, H20 1.091, H21 1.090
C5: C4 1.500, C6 1.460, O7 1.431, H22 1.083
C6: C5 1.460, O7 1.431, H23 1.083, H24 1.082
O7: C5 1.431, C6 1.431
O8: C3 1.382, C9 1.427
C9: O8 1.427, H25 1.085, H26 1.086, H27 1.089
O10: C3 1.425, C11 1.376
C11: O10 1.376, C12 1.392, C16 1.393
C12: C11 1.392, C13 1.389, H28 1.080
C13: C12 1.389, C14 1.391, H29 1.081
C14: C13 1.391, C15 1.391, H30 1.080
C15: C14 1.391, C16 1.391, H31 1.081
C16: C11 1.393, C15 1.391, H32 1.078

Aromatic bonds: C11:C12, C11:C16, C12:C13, C13:C14, C14:C15, C15:C16

SMILES: COC(C[C@H]1CO1)(OC)Oc1ccccc1

Positions:
N1 2.854 -0.833 1.952
C2 1.894 -0.584 1.351
C3 0.716 -0.283 0.622
C4 0.627 0.387 -0.572
C5 -0.708 0.514 -1.026
C6 -1.591 -0.065 -0.158
Br7 -3.444 -0.144 -0.339
S8 -0.833 -0.765 1.206
H9 1.490 0.767 -1.095
H10 -1.005 1.003 -1.940

Bonds of each atom but hydrogen, with their lengths:
N1: C2 1.160
C2: N1 1.160, C3 1.418
C3: C2 1.418, C4 1.372, S8 1.724
C4: C3 1.372, C5 1.416, H9 1.078
C5: C4 1.416, C6 1.367, H10 1.078
C6: C5 1.367, Br7 1.863, S8 1.710
Br7: C6 1.863
S8: C3 1.724, C6 1.710

Triple bond: N1#C2
Aromatic bonds: C3:C4, C3:S8, C4:C5, C5:C6, C6:S8

SMILES: N#Cc1ccc(Br)s1

Positions:
O1 -0.711 -0.742 1.465
C2 -0.341 0.383 1.269
O3 -0.025 1.237 2.260
C4 -0.122 1.038 -0.074
S5 -0.882 0.200 -1.463
C6 0.082 -1.295 -1.500
Br7 1.976 -1.020 -1.908
H8 -0.143 0.754 3.087
H9 -0.525 2.048 -0.050
H10 0.954 1.123 -0.239
H11 -0.315 -1.913 -2.297
H12 0.051 -1.812 -0.550

Bonds of each atom but hydrogen, with their lengths:
O1: C2 1.200
C2: O1 1.200, O3 1.346, C4 1.510
O3: C2 1.346, H8 0.965
C4: C2 1.510, S5 1.791, H9 1.088, H10 1.092
S5: C4 1.791, C6 1.779
C6: S5 1.779, Br7 1.957, H11 1.084, H12 1.082
Br7: C6 1.957

Double bond: O1=C2

SMILES: O=C(O)CSCBr

Positions:
C1 0.535 1.833 3.718
C2 -0.070 1.088 2.573
O3 -1.124 1.327 2.046
O4 0.737 0.073 2.178
C5 0.299 -0.597 1.012
C6 0.592 0.269 -0.197
O7 1.115 1.339 -0.162
O8 0.224 -0.236 -1.415
N9 -0.342 -1.539 -1.337
C10 -0.726 -1.886 -2.505
Si11 -0.581 -0.807 -4.049
H12 -0.184 2.546 4.104
H13 0.846 1.141 4.497
H14 1.421 2.356 3.361
H15 0.856 -1.527 0.952
H16 -0.764 -0.820 1.055
H17 -1.163 -2.879 -2.513
H18 -1.346 0.431 -3.847
H19 -1.158 -1.588 -5.157
H20 0.836 -0.523 -4.317

Bonds of each atom but hydrogen, with their lengths:
C1: C2 1.494, H12 1.084, H13 1.087, H14 1.089
C2: C1 1.494, O3 1.202, O4 1.356
O3: C2 1.202
O4: C2 1.356, C5 1.414
C5: O4 1.414, C6 1.516, H15 1.086, H16 1.087
C6: C5 1.516, O7 1.191, O8 1.369
O7: C6 1.191
O8: C6 1.369, N9 1.423
N9: O8 1.423, C10 1.278
C10: N9 1.278, Si11 1.889, H17 1.085
Si11: C10 1.889, H18 1.469, H19 1.473, H20 1.470

Double bonds: C2=O3, C6=O7, N9=C10

SMILES: CC(=O)OCC(=O)O/N=C\[SiH3]

Positions:
C1 -1.611 -1.084 -2.136
O2 -0.391 -1.066 -1.392
C3 -0.279 -0.036 -0.533
O4 -1.131 0.805 -0.393
C5 1.015 -0.094 0.210
C6 1.740 1.203 0.519
C7 1.100 0.649 1.495
N8 0.725 0.533 2.799
H9 -1.551 -1.957 -2.776
H10 -1.708 -0.178 -2.729
H11 -2.463 -1.158 -1.465
H12 1.573 -1.013 0.055
H13 2.354 1.965 0.087
H14 0.770 1.389 3.327
H15 -0.143 0.041 2.933

Bonds of each atom but hydrogen, with their lengths:
C1: O2 1.429, H9 1.084, H10 1.087, H11 1.087
O2: C1 1.429, C3 1.346
C3: O2 1.346, O4 1.205, C5 1.493
O4: C3 1.205
C5: C3 1.493, C6 1.518, C7 1.487, H12 1.086
C6: C5 1.518, C7 1.292, H13 1.070
C7: C5 1.487, C6 1.292, N8 1.362
N8: C7 1.362, H14 1.007, H15 1.007

Double bonds: C3=O4, C6=C7

SMILES: COC(=O)[C@H]1C=C1N

Positions:
C1 4.289 0.969 -1.684
C2 2.959 1.201 -1.035
O3 2.616 2.214 -0.481
O4 2.168 0.116 -1.163
C5 0.847 0.235 -0.594
C6 0.922 -0.049 0.908
C7 -0.415 0.144 1.567
C8 -1.300 -0.920 1.729
C9 -2.556 -0.729 2.293
C10 -2.913 0.547 2.688
F11 -4.125 0.741 3.236
C12 -2.066 1.630 2.541
C13 -0.813 1.417 1.977
C14 -0.048 -0.705 -1.327
C15 -1.279 -0.426 -1.850
C16 -1.923 -1.570 -2.392
C17 -1.164 -2.698 -2.267
S18 0.329 -2.376 -1.493
H19 4.719 0.035 -1.330
H20 4.150 0.883 -2.760
H21 4.947 1.801 -1.461
H22 0.492 1.254 -0.749
H23 1.278 -1.072 1.049
H24 1.655 0.632 1.340
H25 -1.007 -1.911 1.405
H26 -3.250 -1.546 2.426
H27 -2.384 2.609 2.868
H28 -0.134 2.251 1.856
H29 -1.707 0.566 -1.832
H30 -2.896 -1.556 -2.857
H31 -1.391 -3.694 -2.606

Bonds of each atom but hydrogen, with their lengths:
C1: C2 1.498, H19 1.087, H20 1.088, H21 1.084
C2: C1 1.498, O3 1.204, O4 1.349
O3: C2 1.204
O4: C2 1.349, C5 1.443
C5: O4 1.443, C6 1.530, C14 1.491, H22 1.090
C6: C5 1.530, C7 1.503, H23 1.092, H24 1.090
C7: C6 1.503, C8 1.393, C13 1.395
C8: C7 1.393, C9 1.390, H25 1.083
C9: C8 1.390, C10 1.383, H26 1.080
C10: C9 1.383, F11 1.344, C12 1.383
F11: C10 1.344
C12: C10 1.383, C13 1.390, H27 1.080
C13: C7 1.395, C12 1.390, H28 1.082
C14: C5 1.491, C15 1.366, S18 1.721
C15: C14 1.366, C16 1.420, H29 1.081
C16: C15 1.420, C17 1.365, H30 1.078
C17: C16 1.365, S18 1.712, H31 1.076
S18: C14 1.721, C17 1.712

Double bond: C2=O3
Aromatic bonds: C7:C8, C7:C13, C8:C9, C9:C10, C10:C12, C12:C13, C14:C15, C14:S18, C15:C16, C16:C17, C17:S18

SMILES: CC(=O)O[C@H](Cc1ccc(F)cc1)c1cccs1

Positions:
C1 -3.721 -1.228 0.468
C2 -2.659 -0.663 0.437
C3 -1.354 0.010 0.389
N4 -0.989 0.438 1.733
C5 -1.454 1.147 -0.567
N6 -1.500 2.052 -1.286
C7 -0.289 -0.984 -0.135
C8 1.045 -0.374 -0.354
C9 1.712 0.000 -1.473
C10 2.960 0.550 -1.040
C11 2.954 0.471 0.311
O12 1.795 -0.089 0.755
H13 -4.660 -1.724 0.502
H14 -0.074 0.870 1.722
H15 -1.658 1.112 2.081
H16 -0.235 -1.789 0.597
H17 -0.640 -1.395 -1.080
H18 1.353 -0.097 -2.483
H19 3.750 0.948 -1.651
H20 3.660 0.749 1.072

Bonds of each atom but hydrogen, with their lengths:
C1: C2 1.203, H13 1.062
C2: C1 1.203, C3 1.469
C3: C2 1.469, N4 1.457, C5 1.489, C7 1.548
N4: C3 1.457, H14 1.012, H15 1.011
C5: C3 1.489, N6 1.157
N6: C5 1.157
C7: C3 1.548, C8 1.483, H16 1.089, H17 1.089
C8: C7 1.483, C9 1.355, O12 1.369
C9: C8 1.355, C10 1.431, H18 1.076
C10: C9 1.431, C11 1.353, H19 1.075
C11: C10 1.353, O12 1.362, H20 1.075
O12: C8 1.369, C11 1.362

Triple bonds: C1#C2, C5#N6
Aromatic bonds: C8:C9, C8:O12, C9:C10, C10:C11, C11:O12

SMILES: C#C[C@](N)(C#N)Cc1ccco1

Positions:
C1 1.542 -1.361 -1.630
O2 2.231 -0.705 -0.556
P3 1.360 0.076 0.496
O4 0.200 -0.654 1.004
O5 2.434 0.501 1.553
C6 2.956 -0.504 2.434
O7 1.025 1.439 -0.209
C8 -0.290 2.023 -0.040
C9 -1.157 1.655 -1.197
C10 -2.238 0.871 -1.154
C11 -2.809 0.163 0.040
C12 -2.723 -1.329 -0.194
O13 -3.673 -2.011 -0.497
H14 0.823 -2.073 -1.233
H15 2.299 -1.874 -2.211
H16 1.033 -0.625 -2.251
H17 3.530 0.021 3.189
H18 2.141 -1.056 2.897
H19 3.601 -1.181 1.880
H20 -0.712 1.702 0.908
H21 -0.117 3.096 -0.009
H22 -0.858 2.073 -2.152
H23 -2.768 0.696 -2.084
H24 -3.861 0.420 0.163
H25 -2.256 0.396 0.947
H26 -1.714 -1.757 -0.090

Bonds of each atom but hydrogen, with their lengths:
C1: O2 1.435, H14 1.087, H15 1.083, H16 1.089
O2: C1 1.435, P3 1.573
P3: O2 1.573, O4 1.462, O5 1.566, O7 1.571
O4: P3 1.462
O5: P3 1.566, C6 1.435
C6: O5 1.435, H17 1.084, H18 1.088, H19 1.087
O7: P3 1.571, C8 1.449
C8: O7 1.449, C9 1.492, H20 1.086, H21 1.087
C9: C8 1.492, C10 1.336, H22 1.085
C10: C9 1.336, C11 1.501, H23 1.085
C11: C10 1.501, C12 1.513, H24 1.090, H25 1.088
C12: C11 1.513, O13 1.208, H26 1.101
O13: C12 1.208

Double bonds: P3=O4, C9=C10, C12=O13

SMILES: COP(=O)(OC)OC/C=C\CC=O